Computed bond lengths and angles (isolated molecules, atoms numbered as in the SMILES, hydrogens last):

**Nc1ccc(C[C@](N)(O)B(O)O)cc1**

bond	length (Å)
N1-C2	1.395
C2:C3	1.397
C3:C4	1.388
C4:C5	1.397
C5-C6	1.503
C6-C7	1.546
C7-N8	1.449
C7-O9	1.436
C7-B10	1.600
B10-O11	1.355
B10-O12	1.353
C5:C13	1.397
C13:C14	1.389
C14:C2	1.396

angle	value (degrees)
N1-C2-C3	120.7
N1-C2-C14	120.8
C3-C2-C14	118.5
C2-C3-C4	120.6
C3-C4-C5	121.5
C4-C5-C6	121.4
C4-C5-C13	117.5
C6-C5-C13	121.1
C5-C6-C7	112.8
C6-C7-N8	108.8
C6-C7-O9	109.6
C6-C7-B10	108.8
N8-C7-O9	113.7
N8-C7-B10	109.6

**Nc1ccc(C[C@](N)(O)Br)cc1**

bond	length (Å)
N1-C2	1.394
C2:C3	1.395
C3:C4	1.389
C4:C5	1.396
C5-C6	1.501
C6-C7	1.528
C7-N8	1.398
C7-O9	1.363
C7-Br10	2.103
C5:C11	1.395
C11:C12	1.386
C12:C2	1.397

angle	value (degrees)
N1-C2-C3	120.7
N1-C2-C12	120.6
C3-C2-C12	118.6
C2-C3-C4	120.3
C3-C4-C5	121.4
C4-C5-C6	120.3
C4-C5-C11	117.8
C6-C5-C11	121.8
C5-C6-C7	114.2
C6-C7-N8	112.3
C6-C7-O9	114.7
C6-C7-Br10	105.4
N8-C7-O9	108.0
N8-C7-Br10	109.8

**Nc1ccc(C[C@](N)(O)CF)cc1**

bond	length (Å)
N1-C2	1.398
C2:C3	1.394
C3:C4	1.390
C4:C5	1.394
C5-C6	1.503
C6-C7	1.535
C7-N8	1.431
C7-O9	1.428
C7-C10	1.519
C10-F11	1.393
C5:C12	1.396
C12:C13	1.387
C13:C2	1.397

angle	value (degrees)
N1-C2-C3	120.8
N1-C2-C13	120.6
C3-C2-C13	118.6
C2-C3-C4	120.4
C3-C4-C5	121.5
C4-C5-C6	120.8
C4-C5-C12	117.7
C6-C5-C12	121.5
C5-C6-C7	113.5
C6-C7-N8	110.2
C6-C7-O9	110.7
C6-C7-C10	110.5
N8-C7-O9	109.9
N8-C7-C10	107.1

**Nc1ccc(C[C@](N)(O)c2ccc(N)cc2)cc1**

bond	length (Å)
N1-C2	1.397
C2:C3	1.397
C3:C4	1.388
C4:C5	1.397
C5-C6	1.503
C6-C7	1.545
C7-N8	1.446
C7-O9	1.428
C7-C10	1.514
C10:C11	1.394
C11:C12	1.388
C12:C13	1.395
C13-N14	1.399
C13:C15	1.395
C15:C16	1.389
C5:C17	1.396
C17:C18	1.389
C18:C2	1.395
C16:C10	1.393

angle	value (degrees)
N1-C2-C3	120.7
N1-C2-C18	120.7
C3-C2-C18	118.5
C2-C3-C4	120.5
C3-C4-C5	121.5
C4-C5-C6	121.4
C4-C5-C17	117.5
C6-C5-C17	121.1
C5-C6-C7	113.3
C6-C7-N8	108.9
C6-C7-O9	109.4
C6-C7-C10	109.4
N8-C7-O9	112.8
N8-C7-C10	109.5

**C#CC(O)(O)CC=O**

bond	length (Å)
C1#C2	1.204
C2-C3	1.475
C3-O4	1.395
C3-O5	1.410
C3-C6	1.528
C6-C7	1.506
C7=O8	1.210

angle	value (degrees)
C1-C2-C3	177.8
C2-C3-O4	107.0
C2-C3-O5	110.6
C2-C3-C6	110.2
O4-C3-O5	111.6
O4-C3-C6	112.5
O5-C3-C6	105.0
C3-C6-C7	113.7
C6-C7-O8	124.7

**C#CC(O)(O)CCC**

bond	length (Å)
C1#C2	1.204
C2-C3	1.475
C3-O4	1.409
C3-O5	1.408
C3-C6	1.522
C6-C7	1.520
C7-C8	1.522

angle	value (degrees)
C1-C2-C3	178.6
C2-C3-O4	105.6
C2-C3-O5	110.8
C2-C3-C6	112.0
O4-C3-O5	110.5
O4-C3-C6	111.2
O5-C3-C6	106.7
C3-C6-C7	114.5
C6-C7-C8	111.6